Enthalpies of homolysis (computed, isolated molecules, 298.15 K, ±2 kJ/mol)

CC(C)(C)C1CCC(c2ccc(Cl)cc2)C1=O:

| bond | radicals formed | enthalpy of homolysis (kJ/mol) |
| --- | --- | --- |
| C-C | [CH3] + C[C](C)C1CCC(c2ccc(Cl)cc2)C1=O | 360.6 |
| C-C | C[C](C)C + O=C1[CH]CCC1c1ccc(Cl)cc1 | 326.0 |
| C-C | CC(C)(C)C1CC[CH]C1=O + Clc1cc[c]cc1 | 394.7 |
| C-Cl | CC(C)(C)C1CCC(c2cc[c]cc2)C1=O + [Cl] | 406.7 |
| C-H | [CH2]C(C)(C)C1CCC(c2ccc(Cl)cc2)C1=O + [H] | 426.6 |
| C-H | CC(C)(C)[C]1CCC(c2ccc(Cl)cc2)C1=O + [H] | 367.0 |
| C-H | CC(C)(C)C1[CH]CC(c2ccc(Cl)cc2)C1=O + [H] | 410.8 |
| C-H | CC(C)(C)C1C[CH]C(c2ccc(Cl)cc2)C1=O + [H] | 412.0 |
| C-H | CC(C)(C)C1CC[C](c2ccc(Cl)cc2)C1=O + [H] | 331.9 |
| C-H | CC(C)(C)C1CCC(c2[c]cc(Cl)cc2)C1=O + [H] | 466.6 |
| C-H | CC(C)(C)C1CCC(c2c[c]c(Cl)cc2)C1=O + [H] | 477.9 |

CN(C)c1ccc(C=O)nc1:

| bond | radicals formed | enthalpy of homolysis (kJ/mol) |
| --- | --- | --- |
| C-N | [CH3] + C[N]c1ccc(C=O)nc1 | 298.5 |
| C-N | C[N]C + O=Cc1cc[c]cn1 | 406.6 |
| C-C | CN(C)c1cc[c]nc1 + [CH]=O | 406.3 |
| C-H | [CH2]N(C)c1ccc(C=O)nc1 + [H] | 378.1 |
| C-H | CN(C)c1[c]cc(C=O)nc1 + [H] | 464.4 |
| C-H | CN(C)c1c[c]c(C=O)nc1 + [H] | 478.4 |
| C-H | CN(C)c1ccc([C]=O)nc1 + [H] | 388.7 |
| C-H | CN(C)c1[c]nc(C=O)cc1 + [H] | 438.8 |